Dissociation curves, calculated (isolated molecules, molecules kept rigid in the shapes that they have in contact, zero with the same shapes far apart, machine-learned potential, ±0.1 kcal/mol):

**FC1CC1 and pyridine (c1ccncc1), C···N**

{"distance_angstrom": 2.92, "interaction_energy_kcal_per_mol": -2.0}
{"distance_angstrom": 3.12, "interaction_energy_kcal_per_mol": -3.3}
{"distance_angstrom": 3.32, "interaction_energy_kcal_per_mol": -3.7}
{"distance_angstrom": 3.52, "interaction_energy_kcal_per_mol": -3.5}
{"distance_angstrom": 3.72, "interaction_energy_kcal_per_mol": -3.1}
{"distance_angstrom": 4.02, "interaction_energy_kcal_per_mol": -2.5}
{"distance_angstrom": 4.32, "interaction_energy_kcal_per_mol": -1.9}
{"distance_angstrom": 4.82, "interaction_energy_kcal_per_mol": -1.2}
{"distance_angstrom": 5.32, "interaction_energy_kcal_per_mol": -0.8}
{"distance_angstrom": 6.32, "interaction_energy_kcal_per_mol": -0.4}
{"distance_angstrom": 7.32, "interaction_energy_kcal_per_mol": -0.2}
{"distance_angstrom": 9.32, "interaction_energy_kcal_per_mol": -0.1}

**O[C@@H](F)Cl and pyridine (c1ccncc1), H···N**

{"distance_angstrom": 1.32, "interaction_energy_kcal_per_mol": -3.7}
{"distance_angstrom": 1.52, "interaction_energy_kcal_per_mol": -11.9}
{"distance_angstrom": 1.72, "interaction_energy_kcal_per_mol": -13.6}
{"distance_angstrom": 1.92, "interaction_energy_kcal_per_mol": -12.7}
{"distance_angstrom": 2.12, "interaction_energy_kcal_per_mol": -10.9}
{"distance_angstrom": 2.42, "interaction_energy_kcal_per_mol": -8.1}
{"distance_angstrom": 2.72, "interaction_energy_kcal_per_mol": -5.9}
{"distance_angstrom": 3.22, "interaction_energy_kcal_per_mol": -3.4}
{"distance_angstrom": 3.72, "interaction_energy_kcal_per_mol": -2.0}
{"distance_angstrom": 4.72, "interaction_energy_kcal_per_mol": -0.9}
{"distance_angstrom": 5.72, "interaction_energy_kcal_per_mol": -0.4}
{"distance_angstrom": 7.72, "interaction_energy_kcal_per_mol": -0.1}

**fluorobenzene (Fc1ccccc1) and chlorine (ClCl), C···Cl**

{"distance_angstrom": 2.73, "interaction_energy_kcal_per_mol": -1.0}
{"distance_angstrom": 2.93, "interaction_energy_kcal_per_mol": -2.4}
{"distance_angstrom": 3.13, "interaction_energy_kcal_per_mol": -2.8}
{"distance_angstrom": 3.33, "interaction_energy_kcal_per_mol": -2.6}
{"distance_angstrom": 3.53, "interaction_energy_kcal_per_mol": -2.3}
{"distance_angstrom": 3.83, "interaction_energy_kcal_per_mol": -1.7}
{"distance_angstrom": 4.13, "interaction_energy_kcal_per_mol": -1.2}
{"distance_angstrom": 4.63, "interaction_energy_kcal_per_mol": -0.7}
{"distance_angstrom": 5.13, "interaction_energy_kcal_per_mol": -0.4}
{"distance_angstrom": 6.13, "interaction_energy_kcal_per_mol": -0.2}
{"distance_angstrom": 7.13, "interaction_energy_kcal_per_mol": -0.1}
{"distance_angstrom": 9.13, "interaction_energy_kcal_per_mol": 0.0}

**methane (C) and fluorine (FF), C···F**

{"distance_angstrom": 2.72, "interaction_energy_kcal_per_mol": 0.0}
{"distance_angstrom": 2.92, "interaction_energy_kcal_per_mol": -0.5}
{"distance_angstrom": 3.12, "interaction_energy_kcal_per_mol": -0.6}
{"distance_angstrom": 3.32, "interaction_energy_kcal_per_mol": -0.5}
{"distance_angstrom": 3.52, "interaction_energy_kcal_per_mol": -0.4}
{"distance_angstrom": 3.82, "interaction_energy_kcal_per_mol": -0.3}
{"distance_angstrom": 4.12, "interaction_energy_kcal_per_mol": -0.2}
{"distance_angstrom": 4.62, "interaction_energy_kcal_per_mol": -0.1}
{"distance_angstrom": 5.12, "interaction_energy_kcal_per_mol": 0.0}
{"distance_angstrom": 6.12, "interaction_energy_kcal_per_mol": 0.0}
{"distance_angstrom": 7.12, "interaction_energy_kcal_per_mol": 0.0}
{"distance_angstrom": 9.12, "interaction_energy_kcal_per_mol": 0.0}

**FC/N=C/Br and acetonitrile (CC#N), N···C**

{"distance_angstrom": 2.79, "interaction_energy_kcal_per_mol": -2.9}
{"distance_angstrom": 2.99, "interaction_energy_kcal_per_mol": -4.8}
{"distance_angstrom": 3.19, "interaction_energy_kcal_per_mol": -5.3}
{"distance_angstrom": 3.39, "interaction_energy_kcal_per_mol": -5.0}
{"distance_angstrom": 3.59, "interaction_energy_kcal_per_mol": -4.5}
{"distance_angstrom": 3.89, "interaction_energy_kcal_per_mol": -3.6}
{"distance_angstrom": 4.19, "interaction_energy_kcal_per_mol": -2.8}
{"distance_angstrom": 4.69, "interaction_energy_kcal_per_mol": -1.9}
{"distance_angstrom": 5.19, "interaction_energy_kcal_per_mol": -1.3}
{"distance_angstrom": 6.19, "interaction_energy_kcal_per_mol": -0.6}
{"distance_angstrom": 7.19, "interaction_energy_kcal_per_mol": -0.4}
{"distance_angstrom": 9.19, "interaction_energy_kcal_per_mol": -0.1}

**CC1=C[C@@H]1C and dimethyl sulfide (CSC), H···S**

{"distance_angstrom": 2.44, "interaction_energy_kcal_per_mol": -2.0}
{"distance_angstrom": 2.64, "interaction_energy_kcal_per_mol": -3.3}
{"distance_angstrom": 2.84, "interaction_energy_kcal_per_mol": -3.6}
{"distance_angstrom": 3.04, "interaction_energy_kcal_per_mol": -3.4}
{"distance_angstrom": 3.24, "interaction_energy_kcal_per_mol": -3.0}
{"distance_angstrom": 3.54, "interaction_energy_kcal_per_mol": -2.3}
{"distance_angstrom": 3.84, "interaction_energy_kcal_per_mol": -1.8}
{"distance_angstrom": 4.34, "interaction_energy_kcal_per_mol": -1.1}
{"distance_angstrom": 4.84, "interaction_energy_kcal_per_mol": -0.7}
{"distance_angstrom": 5.84, "interaction_energy_kcal_per_mol": -0.3}
{"distance_angstrom": 6.84, "interaction_energy_kcal_per_mol": -0.1}
{"distance_angstrom": 8.84, "interaction_energy_kcal_per_mol": 0.0}